Calculated geometry and vibrations (gas phase, Å, at the energy minimum)

O=[N+]([O-])c1ccc(OC(F)(F)F)cc1, C7H4F3NO3

18
C7H4F3NO3
O -3.0983 -2.3845 1.1616
N -1.9073 -2.2834 1.4147
O -1.2957 -2.9937 2.1981
C -1.1566 -1.2295 0.7262
C 0.1918 -1.0819 0.9967
C 0.9121 -0.0849 0.3506
C 0.2505 0.7366 -0.5537
O 0.8414 1.7661 -1.2633
C 2.1604 2.0251 -1.1286
F 2.9193 0.9881 -1.4771
F 2.4414 3.0370 -1.9215
F 2.4875 2.3593 0.1184
C -1.1054 0.5811 -0.8210
C -1.8207 -0.4114 -0.1759
H 0.6690 -1.7397 1.7052
H 1.9616 0.0327 0.5610
H -1.5785 1.2417 -1.5313
H -2.8725 -0.5588 -0.3601

Frequencies (harmonic, cm-1): 24, 52, 73, 120, 126, 222, 288, 297, 355, 423, 438, 456, 506, 528, 555, 626, 629, 684, 690, 724, 763, 820, 832, 869, 870, 948, 980, 992, 1033, 1128, 1138, 1199, 1221, 1250, 1265, 1302, 1337, 1353, 1389, 1458, 1539, 1592, 1650, 1668, 3219, 3235, 3242, 3250
Zero-point energy: 70.6 kcal/mol
Entropy at 298.15 K (vibrations below 60 cm^-1 counted as 60): 445.5 J/(mol K)
Rotational constants (GHz): 2.258, 0.305, 0.282

C=C[C@@H](CN)C[C@H](C=C)c1ccc(N)cc1, C14H20N2

36
C14H20N2
C 0.1743 -0.0228 -3.1856
C -0.0878 1.0404 -2.4248
C 0.5308 1.3185 -1.0904
C 1.5025 2.5048 -1.1969
N 2.6609 2.3058 -2.0553
C -0.5347 1.6137 -0.0345
C -1.4684 0.4337 0.2424
C -2.5684 0.7586 1.2178
C -2.7444 1.9120 1.8619
C -0.6953 -0.7795 0.7197
C -0.0548 -0.7748 1.9594
C 0.6902 -1.8628 2.3901
C 0.8106 -3.0015 1.5897
N 1.6113 -4.0746 1.9947
C 0.1686 -3.0172 0.3524
C -0.5720 -1.9189 -0.0704
H 0.8557 -0.7935 -2.8483
H -0.2875 -0.1525 -4.1542
H -0.7816 1.7943 -2.7907
H 1.1063 0.4402 -0.7811
H 0.9566 3.3806 -1.5574
H 1.8626 2.7514 -0.1965
H 3.2271 1.5477 -1.6959
H 2.3592 2.0189 -2.9784
H -1.1278 2.4744 -0.3589
H -0.0381 1.9040 0.8957
H -1.9449 0.1513 -0.7023
H -3.2594 -0.0561 1.4084
H -3.5652 2.0371 2.5532
H -2.0864 2.7580 1.7211
H -0.1470 0.0913 2.6032
H 1.1827 -1.8344 3.3539
H 1.7143 -4.1547 2.9926
H 1.3507 -4.9572 1.5877
H 0.2548 -3.8893 -0.2836
H -1.0553 -1.9469 -1.0388

Frequencies (harmonic, cm-1): 32, 40, 48, 80, 92, 104, 114, 144, 185, 198, 223, 248, 266, 285, 321, 330, 346, 395, 417, 432, 459, 487, 493, 546, 585, 636, 651, 662, 703, 741, 770, 816, 831, 842, 848, 892, 906, 932, 938, 950, 968, 973, 975, 999, 1026, 1028, 1034, 1061, 1082, 1095, 1109, 1129, 1142, 1152, 1193, 1198, 1227, 1249, 1276, 1294, 1304, 1316, 1327, 1336, 1351, 1356, 1370, 1381, 1390, 1402, 1455, 1464, 1471, 1488, 1500, 1556, 1633, 1656, 1670, 1673, 1687, 1688, 3013, 3018, 3023, 3033, 3062, 3078, 3116, 3139, 3142, 3155, 3163, 3165, 3179, 3182, 3230, 3239, 3493, 3565, 3575, 3667
Zero-point energy: 197.1 kcal/mol
Entropy at 298.15 K (vibrations below 60 cm^-1 counted as 60): 547.9 J/(mol K)
Rotational constants (GHz): 0.609, 0.358, 0.282

methylsulfonylcyclobutane, CS(=O)(=O)C1CCC1, C5H10O2S

18
C5H10O2S
C 1.0874 -0.3825 -2.2501
S -0.2894 -0.8661 -1.2540
O -0.3616 -2.2992 -1.2500
O -1.4262 -0.0959 -1.6749
C 0.1686 -0.3318 0.3678
C -0.9512 -0.4479 1.4256
C -0.4815 0.9138 1.9862
C 0.2285 1.1856 0.6405
H 0.8438 -0.6860 -3.2655
H 1.9779 -0.9003 -1.9046
H 1.2053 0.6965 -2.1971
H 1.0744 -0.8673 0.6478
H -0.9219 -1.3160 2.0758
H -1.9287 -0.3717 0.9534
H 0.2355 0.7833 2.7944
H -1.2482 1.6182 2.2957
H 1.2108 1.6504 0.6600
H -0.4234 1.7167 -0.0509

Frequencies (harmonic, cm-1): 62, 115, 156, 200, 244, 292, 321, 388, 504, 526, 580, 728, 766, 795, 872, 929, 943, 959, 969, 976, 1030, 1063, 1123, 1178, 1213, 1245, 1250, 1270, 1276, 1285, 1317, 1350, 1372, 1463, 1463, 1482, 1491, 1516, 3060, 3074, 3077, 3086, 3098, 3132, 3144, 3158, 3167, 3172
Zero-point energy: 94.2 kcal/mol
Entropy at 298.15 K (vibrations below 60 cm^-1 counted as 60): 379.7 J/(mol K)
Rotational constants (GHz): 3.296, 1.321, 1.203

OCCn1ncnc1/C=N/c1cccnc1, C10H11N5O

27
C10H11N5O
O 0.5205 -0.9515 2.2979
C 1.9261 -0.8670 2.2513
C 2.4249 -0.0598 1.0659
N 1.9204 1.3024 1.0712
N 2.6009 2.2598 1.7268
C 1.8752 3.3469 1.5024
N 0.7795 3.1502 0.7412
C 0.8269 1.8447 0.4940
C -0.1893 1.1767 -0.3018
N -0.3302 -0.0943 -0.3367
C -1.3222 -0.6275 -1.1840
C -2.0664 -1.7191 -0.7453
C -3.0393 -2.2331 -1.5863
C -3.2151 -1.6562 -2.8404
N -2.4807 -0.6368 -3.2903
C -1.5535 -0.1409 -2.4724
H 0.1902 -0.9090 1.3898
H 2.3824 -1.8602 2.1868
H 2.2577 -0.4007 3.1784
H 3.5098 0.0101 1.0894
H 2.1129 -0.5228 0.1325
H 2.1600 4.3048 1.8995
H -0.8457 1.8602 -0.8404
H -1.8847 -2.1343 0.2366
H -3.6509 -3.0696 -1.2823
H -3.9685 -2.0349 -3.5181
H -0.9410 0.6619 -2.8658

Frequencies (harmonic, cm-1): 36, 57, 63, 83, 122, 151, 161, 187, 262, 281, 319, 362, 412, 417, 479, 523, 547, 576, 598, 632, 683, 700, 720, 734, 800, 827, 883, 892, 907, 934, 968, 976, 988, 996, 1003, 1039, 1060, 1069, 1131, 1133, 1153, 1206, 1217, 1250, 1261, 1266, 1296, 1310, 1340, 1344, 1363, 1395, 1405, 1432, 1453, 1470, 1489, 1508, 1513, 1524, 1542, 1615, 1630, 1682, 3011, 3084, 3096, 3099, 3147, 3164, 3183, 3194, 3214, 3275, 3667
Zero-point energy: 133.7 kcal/mol
Entropy at 298.15 K (vibrations below 60 cm^-1 counted as 60): 487.0 J/(mol K)
Rotational constants (GHz): 1.143, 0.291, 0.247